# Enthalpies of homolysis (calculated, isolated molecules, 298.15 K, some bonds left out, ±0.5 kcal/mol)

## C1CCC2NOCC2C1

bond: radicals formed | enthalpy of homolysis (kcal/mol)
C-H: [CH]1CCC2NOCC2C1 + hydrogen atom, [H] | 99.3
C-H: [CH]1CCC2CONC2C1 + hydrogen atom, [H] | 98.4
C-H: [CH]1CCCC2CONC12 + hydrogen atom, [H] | 98.4
C-H: [CH]1CCCC2NOCC12 + hydrogen atom, [H] | 98.2
C-H: C1CCC2NOC[C]2C1 + hydrogen atom, [H] | 95.9
C-H: [CH]1ONC2CCCCC12 + hydrogen atom, [H] | 93.2
C-H: C1CCC2CON[C]2C1 + hydrogen atom, [H] | 92.7
N-H: C1CCC2[N]OCC2C1 + hydrogen atom, [H] | 76.8

## C=CC(C)CC(=O)OC

C-H: [CH]=CC(C)CC(=O)OC + hydrogen atom, [H] | 111.4
C-H: C=[C]C(C)CC(=O)OC + hydrogen atom, [H] | 107.9
C-H: [CH2]C(C=C)CC(=O)OC + hydrogen atom, [H] | 102.1
C-O: C=CC(C)C[C]=O + methoxy radical, C[O] | 100.3
C-H: [CH2]OC(=O)CC(C)C=C + hydrogen atom, [H] | 99.5
C-C: vinyl radical, [CH]=C + C[CH]CC(=O)OC | 99.3
C-H: C=CC(C)[CH]C(=O)OC + hydrogen atom, [H] | 94.8
C-C: [CH2]C(C)C=C + CO[C]=O | 94.2
C-O: C=CC(C)CC([O])=O + methyl radical, [CH3] | 87.5
C-H: C=C[C](C)CC(=O)OC + hydrogen atom, [H] | 83.8
C-C: C=C[CH]CC(=O)OC + methyl radical, [CH3] | 74.9
C-C: C=C[CH]C + [CH2]C(=O)OC | 70.3

## OOCc1ccncc1

C-H: OOCc1[c]cncc1 + hydrogen atom, [H] | 113.3
C-H: OOCc1c[c]ncc1 + hydrogen atom, [H] | 107.5
O-H: [O]OCc1ccncc1 + hydrogen atom, [H] | 86.8
C-O: [O]O + [CH2]c1ccncc1 | 57.7
O-O: hydroxyl radical, [OH] + [O]Cc1ccncc1 | 44.1

## CSC1CCC(O)C1

O-H: CSC1CCC([O])C1 + hydrogen atom, [H] | 105.1
C-H: CSC1[CH]C(O)CC1 + hydrogen atom, [H] | 97.0
C-H: CSC1[CH]CC(O)C1 + hydrogen atom, [H] | 96.9
C-H: CSC1C[CH]C(O)C1 + hydrogen atom, [H] | 96.8
C-H: CSC1CC[C](O)C1 + hydrogen atom, [H] | 94.4
C-H: [CH2]SC1CCC(O)C1 + hydrogen atom, [H] | 93.9
C-O: CSC1C[CH]CC1 + hydroxyl radical, [OH] | 93.5
C-H: CS[C]1CCC(O)C1 + hydrogen atom, [H] | 91.3
C-S: methyl radical, [CH3] + OC1CCC([S])C1 | 73.8
C-S: C[S] + OC1C[CH]CC1 | 70.6